Heats of reaction (calculated, isolated molecules, 298.15 K, from a machine-learned potential, ±1 kcal/mol)

{"reaction": "COC(=O)c1cc(C(F)(F)F)ccc1C(F)(F)F + methane, C → methyl formate, COC=O + Cc1cc(C(F)(F)F)ccc1C(F)(F)F", "reaction_enthalpy_kcal_per_mol": 3.4}
{"reaction": "COC(=O)c1cc(C(F)(F)F)ccc1C(F)(F)F + chlorine, ClCl → O=C(OCCl)c1cc(C(F)(F)F)ccc1C(F)(F)F + hydrogen chloride, Cl", "reaction_enthalpy_kcal_per_mol": -27.3}
{"reaction": "COC(=O)c1cc(C(F)(F)F)ccc1C(F)(F)F + chlorine, ClCl → COC(=O)c1cc(C(F)(F)F)c(Cl)cc1C(F)(F)F + hydrogen chloride, Cl", "reaction_enthalpy_kcal_per_mol": -25.3}
{"reaction": "COC(=O)c1cc(C(F)(F)F)ccc1C(F)(F)F + nitric acid, O[N+](=O)[O-] → COC(=O)c1cc(C(F)(F)F)c([N+](=O)[O-])cc1C(F)(F)F + water, O", "reaction_enthalpy_kcal_per_mol": -19.6}
{"reaction": "COC(=O)c1cc(C(F)(F)F)ccc1C(F)(F)F + chlorine, ClCl → COC(=O)c1cc(C(F)(F)F)cc(Cl)c1C(F)(F)F + hydrogen chloride, Cl", "reaction_enthalpy_kcal_per_mol": -22.5}
{"reaction": "COC(=O)c1cc(C(F)(F)F)ccc1C(F)(F)F + nitric acid, O[N+](=O)[O-] → COC(=O)c1cc(C(F)(F)F)cc([N+](=O)[O-])c1C(F)(F)F + water, O", "reaction_enthalpy_kcal_per_mol": -18.6}
{"reaction": "COC(=O)c1cc(C(F)(F)F)ccc1C(F)(F)F + methane, C → COC(=O)c1cc(C(F)(F)F)ccc1C + fluoroform, FC(F)F", "reaction_enthalpy_kcal_per_mol": -0.7}
{"reaction": "COC(=O)c1cc(C(F)(F)F)ccc1C(F)(F)F + water, O → methanol, CO + O=C(O)c1cc(C(F)(F)F)ccc1C(F)(F)F", "reaction_enthalpy_kcal_per_mol": 6.1}